Calculated electron affinities of radicals (gas phase, 298.15 K, ±1.8 kJ/mol):

radical	anion	electron affinity (kJ/mol)
COCN=CC[NH]	COCN=CC[NH-]	112